**Calculated effects of one substituent (gas phase, 298.15 K, from a machine-learned potential, ±0.02 eV)**

Bond dissociation enthalpy

substituent	molecule	product	bond dissociation enthalpy (eV)
benzyl	O=S1(=O)CCC=C1Cc1ccccc1	O=S1(=O)[CH]CC=C1Cc1ccccc1 + [H]	4.302
methoxy	COC1=CCCS1(=O)=O	COC1=CC[CH]S1(=O)=O + [H]	4.303
fluoro	O=S1(=O)CCC=C1F	O=S1(=O)[CH]CC=C1F + [H]	4.304
fluoromethyl	O=S1(=O)CCC=C1CF	O=S1(=O)[CH]CC=C1CF + [H]	4.305
4-fluorophenyl	O=S1(=O)CCC=C1c1ccc(F)cc1	O=S1(=O)[CH]CC=C1c1ccc(F)cc1 + [H]	4.306
acetyl	CC(=O)C1=CCCS1(=O)=O	CC(=O)C1=CC[CH]S1(=O)=O + [H]	4.308
methylsulfonyl	CS(=O)(=O)C1=CCCS1(=O)=O	CS(=O)(=O)C1=CC[CH]S1(=O)=O + [H]	4.310
silyl	O=S1(=O)CCC=C1[SiH3]	O=S1(=O)[CH]CC=C1[SiH3] + [H]	4.311
trimethylsilyl	C[Si](C)(C)C1=CCCS1(=O)=O	C[Si](C)(C)C1=CC[CH]S1(=O)=O + [H]	4.311
formyl	O=CC1=CCCS1(=O)=O	O=CC1=CC[CH]S1(=O)=O + [H]	4.312
2-furyl	O=S1(=O)CCC=C1c1ccco1	O=S1(=O)[CH]CC=C1c1ccco1 + [H]	4.317
hydroxymethyl	O=S1(=O)CCC=C1CO	O=S1(=O)[CH]CC=C1CO + [H]	4.323

Proton affinity

substituent	molecule	product	proton affinity (eV)
bromo	C=CC(Br)OC(=O)CC=O	C=CC(Br)OC(=[OH+])CC=O	8.706
methylsulfonyl	C=CC(OC(=O)CC=O)S(C)(=O)=O	C=CC(OC(=[OH+])CC=O)S(C)(=O)=O	8.730
hydroxy	C=CC(O)OC(=O)CC=O	C=CC(O)OC(=[OH+])CC=O	8.857
H	C=CCOC(=O)CC=O	C=CCOC(=[OH+])CC=O	8.929
fluoromethyl	C=CC(CF)OC(=O)CC=O	C=CC(CF)OC(=[OH+])CC=O	8.962
methoxycarbonyl	C=CC(OC(=O)CC=O)C(=O)OC	C=CC(OC(=[OH+])CC=O)C(=O)OC	8.993
2-oxopropyl	C=CC(CC(C)=O)OC(=O)CC=O	C=CC(CC(C)=O)OC(=[OH+])CC=O	9.241
4-aminophenyl	C=CC(OC(=O)CC=O)c1ccc(N)cc1	C=CC(OC(=[OH+])CC=O)c1ccc(N)cc1	9.249